**Bonds broken and formed (computed, gas phase, 298.15 K, bond dissociation enthalpies in kcal/mol, ±0.5 kcal/mol)**

CCCC(=O)N(C)C[N+](=O)[O-] + C (methane) -> CC(=O)N(C)C[N+](=O)[O-] + CCC (propane): ΔH 2.8 kcal/mol
  broken: C-C in CCCC(=O)N(C)C[N+](=O)[O-] 88.2, C-H in C (methane) 104.7
  formed: C-C in CC(=O)N(C)C[N+](=O)[O-] 88.7, C-H in CCC (propane) 101.4

C=NOC(=O)CCl + F (hydrogen fluoride) -> FCCl + C=NOC=O: ΔH 13.2 kcal/mol
  broken: C-C in C=NOC(=O)CCl 85.2, F-H in F (hydrogen fluoride) 136.3
  formed: C-F in FCCl 109.7, C-H in C=NOC=O 98.6

C=COCC(=C)N + O (water) -> C=C(N)O + C=COC (methyl vinyl ether): ΔH 8.1 kcal/mol
  broken: C-C in C=COCC(=C)N 97.7, O-H in O (water) 118.6
  formed: C-O in C=C(N)O 109.7, C-H in C=COC (methyl vinyl ether) 98.5

C#CCC1C(=O)NC(=O)C1S + S (hydrogen sulfide) -> C#CS (mercaptoacetylene) + CC1C(=O)NC(=O)C1S: ΔH 6.8 kcal/mol
  broken: C-C in C#CCC1C(=O)NC(=O)C1S 125.7, S-H in S (hydrogen sulfide) 90.9
  formed: C-S in C#CS (mercaptoacetylene) 107.5, C-H in CC1C(=O)NC(=O)C1S 102.3